Computed bonds broken and formed (gas phase, 298.15 K, bond dissociation enthalpies in kJ/mol, ±1.9 kJ/mol):

CC(C)(C)CC(C)(C)C + BrBr → CC(C)(C)CC(C)(C)Br + CBr: ΔH -35.4 kJ/mol
  broken: C-C in CC(C)(C)CC(C)(C)C 340.9, Br-Br in BrBr 192.5
  formed: C-Br in CC(C)(C)CC(C)(C)Br 275.3, C-Br in CBr 293.5

CC(C)(C)CC1CC1 + Br → BrCC1CC1 + CC(C)C: ΔH 20.9 kJ/mol
  broken: C-C in CC(C)(C)CC1CC1 348.8, Br-H in Br 364.7
  formed: C-Br in BrCC1CC1 287.7, C-H in CC(C)C 404.9

CC(C)(C)F + OO → O + CC(C)(F)CO: ΔH -257.7 kJ/mol
  broken: H-C in CC(C)(C)F 433.1, O-O in OO 209.5
  formed: H-O in O 496.4, C-O in CC(C)(F)CO 403.9

CC(C)(C)N + OO → CC(C)(N)O + CO: ΔH -226.2 kJ/mol
  broken: C-C in CC(C)(C)N 344.8, O-O in OO 209.5
  formed: C-O in CC(C)(N)O 396.4, C-O in CO 384.1